Calculated geometry (gas phase, Å, at the energy minimum)

C[S@](=O)C[C@@H](N)CCO, C5H13NO2S:

Rotational constants (GHz): 1.728, 1.031, 0.747

22
C5H13NO2S
H -1.0412 -0.7483 -0.9802
C -0.7933 2.5420 1.7062
H -1.5745 2.7943 2.4181
H 0.1363 -0.7222 -3.1341
O -0.4285 -2.4973 0.8590
H 1.9779 -0.9806 -0.9499
C 0.0940 0.9289 -0.2523
H -0.6244 0.6783 -2.8433
C -0.0481 -0.3131 -1.1445
H 0.9386 0.8555 0.4346
H -0.6015 3.3852 1.0450
C 0.9738 -1.3881 -0.8024
H 1.5789 -2.7413 0.7386
H -0.9787 -1.7789 1.1997
S -1.3886 1.1556 0.7418
O -1.4580 0.0018 1.6850
C 0.8462 -1.9451 0.6087
H 0.2130 1.8246 -0.8639
H 0.8472 -2.2126 -1.5083
H 0.1100 2.2375 2.2314
H 1.0741 -1.1728 1.3493
N 0.1471 0.0969 -2.5387

C[S@](=O)C[C@@H](N)S(C)(=O)=O, C4H11NO3S2:

Rotational constants (GHz): 1.931, 0.591, 0.539

21
C4H11NO3S2
C 0.4163 -0.0694 -0.1203
H -0.0753 0.0950 -2.2125
H -2.1190 -1.0835 0.8652
H -1.3470 0.7330 -1.1510
H -3.3190 -0.5395 -0.3513
H 2.6736 0.9122 1.4577
N 1.6641 -0.7468 -0.3765
S -1.4679 -1.6390 -1.3766
O -0.5295 -2.6785 -0.8723
C -2.6423 -1.3384 -0.0538
S 0.7732 1.6419 0.2918
C 1.8145 1.5253 1.7085
H 1.4602 -1.7271 -0.5349
H -0.0335 -0.4938 0.7789
O 1.5357 2.1880 -0.7958
H 2.1096 2.5466 1.9373
O -0.4658 2.2591 0.6771
C -0.5957 -0.0493 -1.2669
H -3.1916 -2.2670 0.0779
H 1.2445 1.1005 2.5296
H 2.0950 -0.3692 -1.2119

CS[C@H](N)CBr, C3H8BrNS:

Rotational constants (GHz): 4.795, 0.724, 0.704

14
C3H8BrNS
Br -2.4182 -1.8843 -0.5262
H -0.3623 -0.9245 -2.0189
H 1.2230 -0.5580 -1.8202
H 0.5579 -1.9094 0.0622
S 1.3827 0.0560 0.9715
H -1.2356 -1.0574 1.4930
H 1.6358 2.3944 1.0206
C -1.1764 -0.7383 0.4594
H -0.0702 1.9820 1.2451
C 0.8296 1.7487 0.6822
N 0.2954 -0.4063 -1.4482
C 0.2293 -0.8737 -0.0782
H 0.6631 1.8993 -0.3807
H -1.5541 0.2716 0.3383

CS[C@H](N)CC(C)=O, C5H11NOS:

Rotational constants (GHz): 3.320, 0.890, 0.804

19
C5H11NOS
C -1.2213 1.8246 -1.8136
O 0.6728 -1.1513 2.0915
C 0.1050 -0.5544 -0.1540
H -1.7318 -0.6203 0.9324
H -0.4799 1.3196 -2.4282
H -0.2607 0.9185 2.0267
H -1.8817 2.3988 -2.4581
H -0.1732 -1.3311 -0.8702
C 2.2126 -1.8880 0.4334
H 0.7206 0.1682 -0.6954
H 2.7250 -2.3526 1.2696
H -0.7361 2.4910 -1.1056
C 0.9668 -1.1927 0.9152
H 2.8717 -1.1646 -0.0475
H 1.9590 -2.6392 -0.3144
N -0.7561 1.2643 1.2128
S -2.2634 0.6505 -0.9261
C -1.1387 0.1250 0.3913
H -1.5907 1.7339 1.5401

CS[C@H](N)CCC(=O)O, C5H11NO2S:

Rotational constants (GHz): 2.331, 0.756, 0.674

20
C5H11NO2S
H -1.2277 0.6650 -2.6433
H 0.2130 0.6225 -3.6792
C -0.1410 0.6840 -2.6535
H 1.6074 0.7527 0.2772
C -0.5274 0.4653 0.5014
H -1.2327 0.3506 1.3278
H -2.5741 -1.0672 0.0464
O 0.5892 -1.0652 2.6127
C 1.2704 -0.1945 2.1348
H 0.2266 1.6049 -2.2066
N -1.9721 -1.0019 -0.7659
C -0.5924 -0.8014 -0.3428
S 0.4909 -0.7709 -1.7964
H 2.7218 -0.6120 3.2295
H -0.8752 1.3036 -0.1021
C 0.8492 0.7692 1.0611
H 0.8791 1.7664 1.5031
H -2.0529 -1.8696 -1.2793
H -0.1885 -1.6362 0.2380
O 2.5363 0.0346 2.5371

CS[C@H](N)C[S@](C)=O, C4H11NOS2:

Rotational constants (GHz): 2.195, 0.982, 0.847

19
C4H11NOS2
H 2.4749 -0.6247 0.5104
N -1.2302 1.8669 0.7013
C 0.0406 1.2886 0.3501
C -0.1626 0.1813 -0.6776
H 2.8902 1.1100 0.4702
H -1.8608 1.1453 1.0346
C 2.5352 0.2914 1.0951
H -1.7287 -3.0619 -1.2293
H 0.7804 -0.1049 -1.1462
H 0.6686 2.0576 -0.1040
H 3.2427 0.1413 1.9064
H -0.3885 -2.2538 -2.0814
S -0.8318 -1.3228 0.0779
H -1.1177 2.5672 1.4215
H -0.8642 0.5274 -1.4382
S 0.9482 0.7107 1.8398
C -1.2819 -2.1025 -1.4771
O -2.1097 -0.9450 0.7375
H -2.0049 -1.4722 -1.9910